# Calculated conformers (gas phase, atoms numbered as in the SMILES, hydrogens last, from a machine-learned potential, ±0.1 kcal/mol)

## CC(=O)c1cnc(C(=O)[C@]2(N(C)C)CS[C@H](O)[C@H]3OCC[C@@H]32)cn1

| conformer | shape | relative energy (kcal/mol) |
| --- | --- | --- |
| 1 | C1-C2-C4-C5 179°; N6-C7-C8-O9 153°; C7-C8-C10-N11 82°; C8-C10-N11-C12 -100°; S15-C16-O17-H38 -163°; C8 on C10 axial; N11 on C10 equatorial; O17 on C16 equatorial; O19 on C18 equatorial; C21 on C22 equatorial | 0.00 |
| 2 | C1-C2-C4-C5 179°; N6-C7-C8-O9 164°; C7-C8-C10-N11 70°; C8-C10-N11-C12 173°; S15-C16-O17-H38 -163°; C8 on C10 axial; N11 on C10 equatorial; O17 on C16 equatorial; O19 on C18 equatorial; C21 on C22 equatorial | 0.74 |
| 3 | C1-C2-C4-C5 -179°; N6-C7-C8-O9 -152°; C7-C8-C10-N11 52°; C8-C10-N11-C12 -172°; S15-C16-O17-H38 -75°; C8 on C10 axial; N11 on C10 equatorial; O17 on C16 equatorial; O19 on C18 equatorial; C21 on C22 equatorial | 0.94 |
| 4 | C1-C2-C4-C5 -179°; N6-C7-C8-O9 154°; C7-C8-C10-N11 82°; C8-C10-N11-C12 32°; S15-C16-O17-H38 72°; C8 on C10 axial; N11 on C10 equatorial; O17 on C16 equatorial; O19 on C18 equatorial; C21 on C22 equatorial | 1.17 |
| 5 | C1-C2-C4-C5 178°; N6-C7-C8-O9 177°; C7-C8-C10-N11 65°; C8-C10-N11-C12 47°; S15-C16-O17-H38 69°; C8 on C10 axial; N11 on C10 equatorial; O17 on C16 equatorial; O19 on C18 equatorial; C21 on C22 equatorial | 1.70 |

## CC(=O)c1cnc(C(=O)N[C@H]2CCCCOC2)nc1

| conformer | shape | relative energy (kcal/mol) |
| --- | --- | --- |
| 1 | C1-C2-C4-C5 0°; N6-C7-C8-O9 3°; C7-C8-N10-C11 -178°; C8-N10-C11-C12 78° | 0.00 |
| 2 | C1-C2-C4-C5 2°; N6-C7-C8-O9 -173°; C7-C8-N10-C11 -177°; C8-N10-C11-C12 80° | 0.41 |
| 3 | C1-C2-C4-C5 -177°; N6-C7-C8-O9 177°; C7-C8-N10-C11 174°; C8-N10-C11-C12 148° | 1.55 |
| 4 | C1-C2-C4-C5 -180°; N6-C7-C8-O9 -176°; C7-C8-N10-C11 -177°; C8-N10-C11-C12 84° | 1.97 |
| 5 | C1-C2-C4-C5 0°; N6-C7-C8-O9 0°; C7-C8-N10-C11 179°; C8-N10-C11-C12 153° | 2.50 |